Geometry of CC(=O)N[C@]1([Si](C)(C)C)C[C@@H](OC(F)(F)F)CCS1, C11H20F3NO2SSi (calculated, gas phase, Å, at the energy minimum)

Rotational constants (GHz): 0.462, 0.192, 0.186

39
CC(=O)N[C@]1([Si](C)(C)C)C[C@@H](OC(F)(F)F)CCS1
H 1.9091 -0.0219 0.6331
H -4.0285 -0.8952 -1.5449
S -0.5624 -1.1750 1.7504
C -0.1113 -2.7048 0.9011
H 2.0214 -2.4945 1.1296
H -0.2117 -3.4926 1.6458
O -2.9499 0.8278 0.3063
F 2.4359 -2.8399 -3.0035
F 4.2229 -1.6497 -2.8086
H 1.4100 3.0843 2.4231
H 1.3609 0.5400 -0.9451
H -1.7684 3.0051 -0.3421
C 1.1758 -0.1902 -0.1525
N -1.1665 -0.1196 -0.6967
H 1.5370 -3.6343 -0.1319
C 2.9389 -1.6973 -2.5113
H -1.1048 1.1405 3.5007
O 2.8001 -1.6035 -1.1896
C -3.3030 -0.1437 -1.8507
H -1.3214 2.8590 3.1926
H 2.1584 2.2523 1.0650
C -0.7175 3.0415 -0.0626
H -2.4527 1.6851 2.4900
C 1.4320 -1.5846 -0.7062
H -2.7085 -0.5363 -2.6730
H 1.7835 1.3707 2.5521
C -2.4768 0.2365 -0.6478
H 0.7766 -1.8137 -1.5498
C -1.4132 1.8659 2.7466
H -0.8682 -0.6441 -1.4998
C 1.4292 2.1439 1.8681
C 1.2991 -2.6759 0.3327
H -0.4943 4.0435 0.3086
H -3.8517 0.7323 -2.1862
H -0.1126 2.8841 -0.9577
Si -0.3062 1.7858 1.2537
H -0.8424 -2.9052 0.1144
F 2.3164 -0.7056 -3.1698
C -0.2354 0.0293 0.4160